Distorted molecules: calculated positions (Å) and forces (eV/Å, ±0.009); atoms in the order of the SMILES, hydrogens last

C=C[C@@H](O/C=C/CCl)C(N)=O

Energy above the relaxed shape: 0.352 eV

atom	x (Å)	y (Å)	z (Å)	Fx (eV/Å)	Fy (eV/Å)	Fz (eV/Å)
C1	-2.397	1.853	1.387	4.409	1.798	4.149
C2	-2.252	1.103	0.366	-0.664	-1.831	-2.864
C3	-1.008	0.431	-0.134	0.059	0.109	0.155
O4	0.058	0.691	0.762	0.028	-0.011	-0.007
C5	1.310	0.441	0.298	-0.032	-0.019	-0.038
C6	1.659	-0.123	-0.861	-0.024	0.022	0.020
C7	3.093	-0.309	-1.191	0.017	-0.006	0.005
Cl8	3.544	-2.054	-1.178	-0.004	-0.005	-0.001
C9	-1.294	-1.064	-0.308	-0.062	-0.039	-0.029
N10	-0.951	-1.839	0.741	0.004	-0.010	0.008
O11	-1.844	-1.466	-1.314	0.031	0.019	0.033
H12	-3.246	2.323	1.746	-1.732	0.565	0.183
H13	-1.434	2.073	2.044	-2.092	-0.437	-1.363
H14	-3.131	0.903	-0.233	0.066	-0.212	-0.289
H15	-0.760	0.809	-1.129	-0.027	0.015	0.023
H16	2.050	0.761	1.018	0.020	0.017	0.023
H17	0.932	-0.484	-1.576	0.001	-0.006	0.002
H18	3.740	0.181	-0.471	0.000	0.004	0.001
H19	3.335	0.042	-2.190	0.000	0.003	-0.006
H20	-1.071	-2.833	0.661	0.002	0.025	-0.003
H21	-0.420	-1.458	1.501	0.000	0.001	-0.003

Bond to hydrogen, length, relaxed length, force on H away from its neighbour:
C1–H12 1.035 1.080 1.741
C1–H13 1.186 1.079 -2.534
C2–H14 1.082 1.082 0.146
C3–H15 1.093 1.093 -0.022
C5–H16 1.081 1.081 0.034
C6–H17 1.082 1.082 0.000
C7–H18 1.085 1.085 0.002
C7–H19 1.086 1.086 0.006
N10–H20 1.004 1.004 -0.025
N10–H21 1.002 1.002 -0.002

C/N=C(/C=O)CO

Energy above the relaxed shape: 2.161 eV

atom	x (Å)	y (Å)	z (Å)	Fx (eV/Å)	Fy (eV/Å)	Fz (eV/Å)
C1	0.506	1.093	1.666	-4.405	5.674	2.573
N2	-0.110	-0.177	1.408	2.465	1.792	1.816
C3	-0.026	-0.468	0.209	-2.431	-2.760	-3.504
C4	-0.414	-1.927	-0.006	-0.631	2.517	3.330
O5	-0.640	-2.262	-1.098	-0.539	-2.558	-3.801
C6	0.058	0.321	-1.133	7.535	1.170	2.192
O7	-0.814	0.250	-2.115	-2.294	3.161	-0.030
H8	1.537	1.186	1.795	1.649	-0.857	0.057
H9	0.025	1.568	2.641	1.190	-1.417	-1.292
H10	0.216	2.070	1.042	0.475	-2.457	0.163
H11	-0.710	-2.478	0.940	0.638	0.093	-0.715
H12	1.179	-0.012	-1.506	-2.170	0.178	0.545
H13	0.388	1.380	-0.939	-1.211	-0.796	0.031
H14	-0.835	-0.591	-2.429	-0.270	-3.741	-1.366

Bond to hydrogen, length, relaxed length, force on H away from its neighbour:
C1–H8 1.043 1.090 1.560
C1–H9 1.186 1.086 -2.112
C1–H10 1.195 1.090 -2.209
C4–H11 1.134 1.101 -0.808
C6–H12 1.227 1.095 -2.196
C6–H13 1.126 1.085 -1.098
O7–H14 0.898 0.963 3.988